Acidities, computed (isolated molecules, 298.15 K, from a machine-learned potential, ±0.5 kcal/mol):

**O=C(CC(F)(F)F)NCO**

ion formed	atom	deprotonation enthalpy (kcal/mol)
O=C(CC(F)(F)F)[N-]CO	N	343.7
O=C([CH-]C(F)(F)F)NCO	C	348.3
O=C(CC(F)(F)F)NC[O-]	O	354.9

**ON=CC1CNCN1**

ion formed	atom	deprotonation enthalpy (kcal/mol)
[O-]N=CC1CNCN1	O	352.4
ON=CC1CNC[N-]1	N	378.3